Vibrations of CC(=O)Oc1cccc(C(=O)CCN)c1, C11H13NO3 (computed, gas phase, harmonic):

Vibrational wavenumbers, cm⁻¹: 21, 35, 52, 56, 85, 109, 136, 156, 166, 251, 271, 308, 320, 326, 388, 426, 445, 492, 501, 540, 593, 608, 664, 683, 702, 754, 805, 856, 871, 901, 912, 929, 944, 968, 1006, 1019, 1022, 1034, 1066, 1071, 1107, 1126, 1166, 1180, 1211, 1232, 1247, 1280, 1309, 1343, 1356, 1401, 1410, 1432, 1450, 1469, 1480, 1487, 1508, 1523, 1634, 1654, 1657, 1740, 1825, 3010, 3034, 3068, 3082, 3087, 3144, 3186, 3197, 3214, 3215, 3220, 3512, 3597
Zero-point energy: 6.154 eV
Entropy at 298.15 K (vibrations below 60 cm^-1 counted as 60): 517.1 J/(mol K)
Rotational constants (GHz): 1.224, 0.276, 0.237